Computed vibrations (gas phase, harmonic)

**Nc1ccc(NC(=S)Nc2ccncc2)cc1, C12H12N4S**

Frequencies (harmonic, cm-1): 14, 23, 34, 43, 78, 132, 178, 238, 254, 302, 306, 336, 350, 390, 421, 426, 460, 464, 520, 535, 558, 571, 593, 639, 655, 663, 682, 724, 744, 772, 811, 829, 832, 845, 869, 875, 950, 973, 975, 977, 1004, 1009, 1032, 1086, 1087, 1115, 1142, 1188, 1208, 1240, 1254, 1265, 1310, 1316, 1325, 1350, 1359, 1375, 1442, 1468, 1510, 1533, 1559, 1579, 1629, 1640, 1647, 1657, 1676, 3167, 3176, 3179, 3179, 3184, 3197, 3199, 3254, 3558, 3579, 3620, 3684
Zero-point energy: 598.3 kJ/mol
Entropy at 298.15 K (vibrations below 60 cm^-1 counted as 60): 516.1 J/(mol K)
Rotational constants (GHz): 0.686, 0.234, 0.186

**CN(C)CC(C)(C)c1cncc(S(C)(=O)=O)c1, C12H20N2O2S**

Frequencies (harmonic, cm-1): 16, 31, 46, 66, 91, 112, 125, 175, 211, 235, 243, 251, 254, 262, 273, 278, 302, 315, 322, 340, 369, 399, 423, 438, 448, 459, 506, 536, 538, 549, 622, 670, 726, 773, 818, 869, 890, 922, 928, 956, 959, 975, 976, 988, 1000, 1033, 1041, 1072, 1081, 1121, 1126, 1134, 1172, 1183, 1186, 1197, 1234, 1245, 1264, 1306, 1315, 1345, 1352, 1366, 1377, 1382, 1400, 1422, 1445, 1446, 1459, 1462, 1468, 1474, 1490, 1495, 1498, 1503, 1506, 1509, 1511, 1519, 1529, 1604, 1628, 2945, 2949, 2994, 3031, 3034, 3044, 3058, 3075, 3080, 3103, 3110, 3113, 3121, 3126, 3128, 3165, 3174, 3194, 3198, 3228
Zero-point energy: 822.2 kJ/mol
Entropy at 298.15 K (vibrations below 60 cm^-1 counted as 60): 569.8 J/(mol K)
Rotational constants (GHz): 0.641, 0.298, 0.248

**CS/C(CO)=N/O, C3H7NO2S**

Frequencies (harmonic, cm-1): 76, 134, 182, 199, 250, 279, 306, 352, 397, 482, 492, 590, 742, 827, 907, 961, 982, 1007, 1088, 1147, 1254, 1353, 1368, 1379, 1450, 1465, 1482, 1497, 1654, 3033, 3061, 3119, 3161, 3163, 3808, 3853
Zero-point energy: 284.1 kJ/mol
Entropy at 298.15 K (vibrations below 60 cm^-1 counted as 60): 375.6 J/(mol K)
Rotational constants (GHz): 3.574, 1.522, 1.134

**CS/C(CO)=N\O, C3H7NO2S**

Frequencies (harmonic, cm-1): 60, 118, 157, 212, 242, 267, 282, 308, 386, 411, 532, 609, 722, 754, 978, 990, 1007, 1034, 1073, 1163, 1263, 1321, 1359, 1400, 1459, 1472, 1488, 1507, 1680, 3016, 3061, 3068, 3159, 3189, 3782, 3835
Zero-point energy: 283.3 kJ/mol
Entropy at 298.15 K (vibrations below 60 cm^-1 counted as 60): 382.1 J/(mol K)
Rotational constants (GHz): 3.364, 1.578, 1.138